# Calculated effects of one substituent (gas phase, 298.15 K, from a machine-learned potential, ±0.6 kcal/mol)

## Addition of methanol to the carbonyl group with CO

substituent: molecule, product, reaction enthalpy (kcal/mol)
carboxy: CC(C)CC(=O)CC(=O)O, COC(O)(CC(=O)O)CC(C)C, -9.3
vinyl: C=CCC(=O)CC(C)C, C=CCC(O)(CC(C)C)OC, -7.7
azidocarbonyl: CC(C)CC(=O)CC(=O)N=[N+]=[N-], COC(O)(CC(=O)N=[N+]=[N-])CC(C)C, -10.7
tert-butyl: CC(C)CC(=O)CC(C)(C)C, COC(O)(CC(C)C)CC(C)(C)C, -3.0
methylthio: CSCC(=O)CC(C)C, COC(O)(CSC)CC(C)C, -6.7
phosphono: CC(C)CC(=O)CP(=O)(O)O, COC(O)(CC(C)C)CP(=O)(O)O, -4.5
benzyl: CC(C)CC(=O)CCc1ccccc1, COC(O)(CCc1ccccc1)CC(C)C, -5.5
ethyl: CCCC(=O)CC(C)C, CCCC(O)(CC(C)C)OC, -6.3
hydroxymethyl: CC(C)CC(=O)CCO, COC(O)(CCO)CC(C)C, -5.6
methylsulfonyl: CC(C)CC(=O)CS(C)(=O)=O, COC(O)(CC(C)C)CS(C)(=O)=O, -10.0
chloro: CC(C)CC(=O)CCl, COC(O)(CCl)CC(C)C, -9.1
nitro: CC(C)CC(=O)C[N+](=O)[O-], COC(O)(CC(C)C)C[N+](=O)[O-], -11.0
cyclopropyl: CC(C)CC(=O)CC1CC1, COC(O)(CC(C)C)CC1CC1, -7.7
methyl: CCC(=O)CC(C)C, CCC(O)(CC(C)C)OC, -5.7
methoxycarbonyl: COC(=O)CC(=O)CC(C)C, COC(=O)CC(O)(CC(C)C)OC, -8.4
hydroxy: CC(C)CC(=O)CO, COC(O)(CO)CC(C)C, -4.9
methoxy: COCC(=O)CC(C)C, COCC(O)(CC(C)C)OC, -8.1
mercapto: CC(C)CC(=O)CS, COC(O)(CS)CC(C)C, -9.7
trifluoromethyl: CC(C)CC(=O)CC(F)(F)F, COC(O)(CC(C)C)CC(F)(F)F, -7.5
phenyl: CC(C)CC(=O)Cc1ccccc1, COC(O)(Cc1ccccc1)CC(C)C, -7.3
dimethylamino: CC(C)CC(=O)CN(C)C, COC(O)(CC(C)C)CN(C)C, -9.5
peroxycarboxy: CC(C)CC(=O)CC(=O)OO, COC(O)(CC(=O)OO)CC(C)C, -8.7
4-fluorophenyl: CC(C)CC(=O)Cc1ccc(F)cc1, COC(O)(Cc1ccc(F)cc1)CC(C)C, -6.8
acetoxy: CC(=O)OCC(=O)CC(C)C, COC(O)(COC(C)=O)CC(C)C, -8.0
diazomethyl: CC(C)CC(=O)CC=[N+]=[N-], COC(O)(CC=[N+]=[N-])CC(C)C, -8.2
fluoro: CC(C)CC(=O)CF, COC(O)(CF)CC(C)C, -7.9
4-chlorophenyl: CC(C)CC(=O)Cc1ccc(Cl)cc1, COC(O)(Cc1ccc(Cl)cc1)CC(C)C, -8.0
H: CC(=O)CC(C)C, COC(C)(O)CC(C)C, -6.7
bromo: CC(C)CC(=O)CBr, COC(O)(CBr)CC(C)C, -8.8
cyano: CC(C)CC(=O)CC#N, COC(O)(CC#N)CC(C)C, -8.6
amino: CC(C)CC(=O)CN, COC(O)(CN)CC(C)C, -6.6
isopropyl: CC(C)CC(=O)CC(C)C, COC(O)(CC(C)C)CC(C)C, -4.8
allyl: C=CCCC(=O)CC(C)C, C=CCCC(O)(CC(C)C)OC, -5.9
carbamoyl: CC(C)CC(=O)CC(N)=O, COC(O)(CC(N)=O)CC(C)C, -9.5
aminomethyl: CC(C)CC(=O)CCN, COC(O)(CCN)CC(C)C, -6.0
acetamido: CC(=O)NCC(=O)CC(C)C, COC(O)(CNC(C)=O)CC(C)C, -6.8
hydroperoxy: CC(C)CC(=O)COO, COC(O)(COO)CC(C)C, -6.2
ethynyl: C#CCC(=O)CC(C)C, C#CCC(O)(CC(C)C)OC, -8.6

## Bond dissociation enthalpy

substituent: molecule, product, bond dissociation enthalpy (kcal/mol)
acetoxy: C=Cc1cccc(OCOC(C)=O)c1, C=Cc1cccc(O[CH]OC(C)=O)c1 + [H], 99.3
cyano: C=Cc1cccc(OCC#N)c1, C=Cc1cccc(O[CH]C#N)c1 + [H], 88.8
ethyl: C=Cc1cccc(OCCC)c1, C=Cc1cccc(O[CH]CC)c1 + [H], 96.5
cyclopropyl: C=Cc1cccc(OCC2CC2)c1, C=Cc1cccc(O[CH]C2CC2)c1 + [H], 94.7
tert-butyl: C=Cc1cccc(OCC(C)(C)C)c1, C=Cc1cccc(O[CH]C(C)(C)C)c1 + [H], 97.0
aminomethyl: C=Cc1cccc(OCCN)c1, C=Cc1cccc(O[CH]CN)c1 + [H], 96.8
fluoro: C=Cc1cccc(OCF)c1, C=Cc1cccc(O[CH]F)c1 + [H], 100.0
phenyl: C=Cc1cccc(OCc2ccccc2)c1, C=Cc1cccc(O[CH]c2ccccc2)c1 + [H], 85.2
formyl: C=Cc1cccc(OCC=O)c1, C=Cc1cccc(O[CH]C=O)c1 + [H], 84.8
acetyl: C=Cc1cccc(OCC(C)=O)c1, C=Cc1cccc(O[CH]C(C)=O)c1 + [H], 86.7
dimethylamino: C=Cc1cccc(OCN(C)C)c1, C=Cc1cccc(O[CH]N(C)C)c1 + [H], 94.2
methylthio: C=Cc1cccc(OCSC)c1, C=Cc1cccc(O[CH]SC)c1 + [H], 93.4
isopropyl: C=Cc1cccc(OCC(C)C)c1, C=Cc1cccc(O[CH]C(C)C)c1 + [H], 96.6
hydroxy: C=Cc1cccc(OCO)c1, C=Cc1cccc(O[CH]O)c1 + [H], 96.7
hydroxymethyl: C=Cc1cccc(OCCO)c1, C=Cc1cccc(O[CH]CO)c1 + [H], 97.1
methoxy: C=Cc1cccc(OCOC)c1, C=Cc1cccc(O[CH]OC)c1 + [H], 97.6
trifluoromethyl: C=Cc1cccc(OCC(F)(F)F)c1, C=Cc1cccc(O[CH]C(F)(F)F)c1 + [H], 97.1
H: C=Cc1cccc(OC)c1, [CH2]Oc1cccc(C=C)c1 + [H], 97.6
vinyl: C=CCOc1cccc(C=C)c1, C=C[CH]Oc1cccc(C=C)c1 + [H], 81.8
ethynyl: C#CCOc1cccc(C=C)c1, C#C[CH]Oc1cccc(C=C)c1 + [H], 86.6
acetamido: C=Cc1cccc(OCNC(C)=O)c1, C=Cc1cccc(O[CH]NC(C)=O)c1 + [H], 96.7
chloro: C=Cc1cccc(OCCl)c1, C=Cc1cccc(O[CH]Cl)c1 + [H], 97.9
benzyl: C=Cc1cccc(OCCc2ccccc2)c1, C=Cc1cccc(O[CH]Cc2ccccc2)c1 + [H], 96.5
amino: C=Cc1cccc(OCN)c1, C=Cc1cccc(O[CH]N)c1 + [H], 95.3
nitro: C=Cc1cccc(OC[N+](=O)[O-])c1, C=Cc1cccc(O[CH][N+](=O)[O-])c1 + [H], 94.3
methyl: C=Cc1cccc(OCC)c1, C=Cc1cccc(O[CH]C)c1 + [H], 96.1
carboxy: C=Cc1cccc(OCC(=O)O)c1, C=Cc1cccc(O[CH]C(=O)O)c1 + [H], 88.8
carbamoyl: C=Cc1cccc(OCC(N)=O)c1, C=Cc1cccc(O[CH]C(N)=O)c1 + [H], 90.9
methoxycarbonyl: C=Cc1cccc(OCC(=O)OC)c1, C=Cc1cccc(O[CH]C(=O)OC)c1 + [H], 89.7
methylsulfonyl: C=Cc1cccc(OCS(C)(=O)=O)c1, C=Cc1cccc(O[CH]S(C)(=O)=O)c1 + [H], 96.8
mercapto: C=Cc1cccc(OCS)c1, C=Cc1cccc(O[CH]S)c1 + [H], 93.9
bromo: C=Cc1cccc(OCBr)c1, C=Cc1cccc(O[CH]Br)c1 + [H], 97.2

substituent: molecule, product, bond dissociation enthalpy (kcal/mol)
dimethylamino: CCC(C)CCN(C)C, [CH2]C(C)CC + [CH2]N(C)C, 80.7
acetoxy: CCC(C)CCOC(C)=O, [CH2]C(C)CC + [CH2]OC(C)=O, 89.1
mercapto: CCC(C)CCS, [CH2]C(C)CC + [CH2]S, 83.0
bromo: CCC(C)CCBr, [CH2]C(C)CC + [CH2]Br, 89.8
formyl: CCC(C)CCC=O, [CH2]C(C)CC + [CH2]C=O, 82.3
fluoro: CCC(C)CCF, [CH2]C(C)CC + [CH2]F, 91.0
carboxy: CCC(C)CCC(=O)O, [CH2]C(C)CC + [CH2]C(=O)O, 85.5
cyclopropyl: CCC(C)CCC1CC1, [CH2]C(C)CC + [CH2]C1CC1, 85.7
hydroxymethyl: CCC(C)CCCO, [CH2]C(C)CC + [CH2]CO, 88.7
ethyl: CCCCC(C)CC, [CH2]CC + [CH2]C(C)CC, 88.4
H: CCC(C)CC, [CH3] + [CH2]C(C)CC, 88.9
methyl: CCCC(C)CC, [CH2]C + [CH2]C(C)CC, 88.0
carbamoyl: CCC(C)CCC(N)=O, [CH2]C(C)CC + [CH2]C(N)=O, 85.9
acetamido: CCC(C)CCNC(C)=O, [CH2]C(C)CC + [CH2]NC(C)=O, 82.8
acetyl: CCC(C)CCC(C)=O, [CH2]C(C)CC + [CH2]C(C)=O, 83.5
benzyl: CCC(C)CCCc1ccccc1, [CH2]C(C)CC + [CH2]Cc1ccccc1, 89.2
aminomethyl: CCC(C)CCCN, [CH2]C(C)CC + [CH2]CN, 88.5
tert-butyl: CCC(C)CCC(C)(C)C, [CH2]C(C)CC + [CH2]C(C)(C)C, 88.2
amino: CCC(C)CCN, [CH2]C(C)CC + [CH2]N, 81.3
methoxycarbonyl: CCC(C)CCC(=O)OC, [CH2]C(C)CC + [CH2]C(=O)OC, 85.7
isopropyl: CCC(C)CCC(C)C, [CH2]C(C)CC + [CH2]C(C)C, 88.3
ethynyl: C#CCCC(C)CC, C#C[CH2] + [CH2]C(C)CC, 78.4
nitro: CCC(C)CC[N+](=O)[O-], [CH2]C(C)CC + [CH2][N+](=O)[O-], 91.0
methoxy: CCC(C)CCOC, [CH2]C(C)CC + [CH2]OC, 86.2
methylsulfonyl: CCC(C)CCS(C)(=O)=O, [CH2]C(C)CC + [CH2]S(C)(=O)=O, 92.5
methylthio: CCC(C)CCSC, [CH2]C(C)CC + [CH2]SC, 81.3
chloro: CCC(C)CCCl, [CH2]C(C)CC + [CH2]Cl, 88.5
trifluoromethyl: CCC(C)CCC(F)(F)F, [CH2]C(C)CC + [CH2]C(F)(F)F, 92.8
phenyl: CCC(C)CCc1ccccc1, [CH2]C(C)CC + [CH2]c1ccccc1, 77.0
vinyl: C=CCCC(C)CC, [CH2]C=C + [CH2]C(C)CC, 74.2
hydroxy: CCC(C)CCO, [CH2]C(C)CC + [CH2]O, 85.7
cyano: CCC(C)CCC#N, [CH2]C(C)CC + [CH2]C#N, 83.4